## Interaction energies of c1ccsc1 and Nc1ccccc1, S···C, calculated (gas phase, molecules kept rigid in the shapes that they have in contact, zero with the same shapes far apart, ±0.4 kJ/mol)

| distance (Å) | energy (kJ/mol) |
| --- | --- |
| 3.02 | -10 |
| 3.22 | -18 |
| 3.42 | -20 |
| 3.62 | -19 |
| 3.82 | -17 |
| 4.12 | -13 |
| 4.42 | -10 |
| 4.92 | -6 |
| 5.42 | -4 |
| 6.42 | -2 |
| 7.42 | -1 |
| 9.42 | 0 |